**Computed reaction thermochemistry (isolated molecules, 298.15 K, ±0.03 eV)**

{"reaction": "N#CCC(N)CCl + C ⇌ C#N + CCC(N)CCl", "type": "exchange of groups with methane", "delta_h_ev": 0.424, "delta_g_ev": 0.406}
{"reaction": "N#CCC(N)CCl + O ⇌ NC(=O)CC(N)CCl", "type": "addition of water to the C≡N bond", "delta_h_ev": -0.816, "delta_g_ev": -0.316}
{"reaction": "N#CCC(N)CCl + O ⇌ N#CCC(N)CO + Cl", "type": "exchange of chlorine for hydroxyl", "delta_h_ev": 0.189, "delta_g_ev": 0.221}
{"reaction": "N#CCC(N)CCl + ClCl ⇌ N#CCC(N)(Cl)CCl + Cl", "type": "chlorination of a saturated carbon", "delta_h_ev": -1.369, "delta_g_ev": -1.328}
{"reaction": "N#CCC(N)CCl ⇌ C=C(N)CC#N + Cl", "type": "loss of hydrogen chloride", "delta_h_ev": 0.431, "delta_g_ev": -0.035}
{"reaction": "N#CCC(N)CCl + ClCl ⇌ N#CC(Cl)C(N)CCl + Cl", "type": "chlorination of a saturated carbon", "delta_h_ev": -1.039, "delta_g_ev": -1.013}
{"reaction": "N#CCC(N)CCl + C ⇌ CCC#N + NCCCl", "type": "exchange of groups with methane", "delta_h_ev": 0.240, "delta_g_ev": 0.140}
{"reaction": "NC(=O)CC(N)CC(F)(F)F + C ⇌ CCC(N)CC(F)(F)F + NC=O", "type": "exchange of groups with methane", "delta_h_ev": 0.443, "delta_g_ev": 0.309}
{"reaction": "NC(=O)CC(N)CC(F)(F)F + ClCl ⇌ NC(=O)C(Cl)C(N)CC(F)(F)F + Cl", "type": "chlorination of a saturated carbon", "delta_h_ev": -1.184, "delta_g_ev": -1.174}
{"reaction": "NC(=O)CC(N)CC(F)(F)F + ClCl ⇌ NC(=O)CC(N)(Cl)CC(F)(F)F + Cl", "type": "chlorination of a saturated carbon", "delta_h_ev": -1.359, "delta_g_ev": -1.328}
{"reaction": "NC(=O)CC(N)CC(F)(F)F + C ⇌ CC(F)(F)F + CC(N)CC(N)=O", "type": "exchange of groups with methane", "delta_h_ev": 0.033, "delta_g_ev": -0.046}
{"reaction": "NC(=O)CC(N)CC(F)(F)F + O ⇌ N + NC(CC(=O)O)CC(F)(F)F", "type": "hydrolysis of the C(=O)-N bond", "delta_h_ev": 0.066, "delta_g_ev": 0.047}
{"reaction": "NC(=O)CC(N)CC(N)=O + O ⇌ N + NC(=O)CC(N)CC(=O)O", "type": "hydrolysis of the C(=O)-N bond", "delta_h_ev": 0.049, "delta_g_ev": 0.050}
{"reaction": "NC(=O)CC(N)CC(N)=O + ClCl ⇌ NC(=O)CC(N)C(Cl)C(N)=O + Cl", "type": "chlorination of a saturated carbon", "delta_h_ev": -1.199, "delta_g_ev": -1.170}
{"reaction": "NC(=O)CC(N)CC(N)=O + C ⇌ CCC(N)=O + NCCC(N)=O", "type": "exchange of groups with methane", "delta_h_ev": 0.336, "delta_g_ev": 0.164}
{"reaction": "NC(=O)CC(N)CC(N)=O + ClCl ⇌ NC(=O)CC(N)(Cl)CC(N)=O + Cl", "type": "chlorination of a saturated carbon", "delta_h_ev": -1.520, "delta_g_ev": -1.489}
{"reaction": "NC(=O)CC(N)CC(N)=O + C ⇌ CCC(N)CC(N)=O + NC=O", "type": "exchange of groups with methane", "delta_h_ev": 0.459, "delta_g_ev": 0.343}
{"reaction": "NC(=O)CC(N)CC=O + O ⇌ N + NC(CC=O)CC(=O)O", "type": "hydrolysis of the C(=O)-N bond", "delta_h_ev": 0.073, "delta_g_ev": 0.090}
{"reaction": "NC(=O)CC(N)CC=O + NO ⇌ NC(=O)CC(N)CC=NO + O", "type": "oxime formation", "delta_h_ev": -0.515, "delta_g_ev": -0.470}
{"reaction": "NC(=O)CC(N)CC=O + C ⇌ CCC(N)CC=O + NC=O", "type": "exchange of groups with methane", "delta_h_ev": 0.474, "delta_g_ev": 0.345}
{"reaction": "NC(=O)CC(N)CC=O + ClCl ⇌ NC(=O)CC(N)C(Cl)C=O + Cl", "type": "chlorination of a saturated carbon", "delta_h_ev": -1.182, "delta_g_ev": -1.153}
{"reaction": "NC(=O)CC(N)CC=O + CN ⇌ CN=CCC(N)CC(N)=O + O", "type": "imine formation with methylamine", "delta_h_ev": -0.242, "delta_g_ev": -0.179}
{"reaction": "NC(=O)CC(N)CC=O + OO ⇌ NC(=O)CC(N)CC(=O)O + O", "type": "oxidation of the C(=O)-H group with hydrogen peroxide", "delta_h_ev": -3.860, "delta_g_ev": -3.796}
{"reaction": "NC(=O)CC(N)CC=O + C ⇌ CCC(N)=O + NCCC=O", "type": "exchange of groups with methane", "delta_h_ev": 0.341, "delta_g_ev": 0.176}
{"reaction": "NC(=O)CC(N)CC=O + CO ⇌ COC(O)CC(N)CC(N)=O", "type": "addition of methanol to the carbonyl group", "delta_h_ev": -0.506, "delta_g_ev": 0.070}